Distorted molecules, computed positions (Å), displacements from the relaxed shape (Å), forces (eV/Å, ±0.009) and work on the way back, half of force times distance (eV). Atoms in the order of the SMILES, hydrogens last

**C[Si](C)(C)[C@H](O)/C=C/C(N)=O**

{"atoms": ["C", "Si", "C", "C", "C", "O", "C", "C", "C", "N", "O", "H", "H", "H", "H", "H", "H", "H", "H", "H", "H", "H", "H", "H", "H", "H"],
 "positions": [[0.9, -0.82, 1.78], [-0.21, -1.51, 0.39], [0.41, -3.3, -0.06], [-2.03, -1.47, 0.74], [0.12, -0.46, -1.15], [1.48, -0.55, -1.38], [-0.39, 0.87, -0.9], [0.41, 2.03, -0.72], [-0.29, 3.28, -0.57], [0.54, 4.32, -0.36], [-1.47, 3.54, -0.51], [1.85, -0.75, 1.61], [0.8, -1.36, 2.8], [0.46, 0.22, 1.98], [1.44, -3.22, -0.19], [-0.22, -3.71, -0.91], [0.3, -3.88, 0.88], [-2.19, -2.1, 1.66], [-2.57, -1.81, -0.1], [-2.29, -0.51, 1.0], [-0.39, -0.89, -1.98], [1.63, -0.04, -2.19], [-1.46, 1.1, -0.96], [1.46, 1.85, -0.75], [0.28, 5.27, -0.06], [1.57, 4.16, -0.14]],
 "displacements": [[0.1, -0.03, -0.02], [-0.03, 0.03, -0.02], [0.0, -0.04, -0.09], [-0.03, 0.05, -0.04], [0.0, 0.01, 0.0], [-0.04, -0.02, 0.02], [0.0, -0.04, 0.06], [0.05, 0.04, 0.03], [-0.01, -0.03, -0.04], [-0.06, -0.01, -0.04], [0.01, 0.05, 0.05], [-0.01, -0.02, 0.07], [0.09, 0.02, 0.09], [0.0, -0.01, -0.04], [-0.03, 0.03, 0.05], [-0.08, -0.01, -0.11], [0.01, 0.04, -0.01], [0.03, 0.06, 0.02], [0.02, 0.08, -0.04], [0.06, 0.0, -0.02], [0.05, 0.05, -0.01], [-0.07, -0.04, -0.01], [0.01, 0.06, 0.0], [0.02, -0.06, -0.04], [0.06, 0.04, 0.02], [0.0, 0.0, 0.02]],
 "forces": [[-6.98, 0.2, 2.78], [1.34, -1.62, 0.05], [-2.94, 0.67, 1.04], [1.53, -1.89, 1.61], [-0.98, -0.38, 0.92], [1.67, 0.49, -0.6], [1.33, 4.02, -0.23], [-2.62, -4.59, -0.91], [0.1, 2.22, 1.39], [4.74, 1.68, 0.94], [-1.39, -1.34, -0.63], [5.44, 0.47, -1.41], [-0.09, 0.54, -1.67], [0.79, -1.14, -0.22], [1.65, -0.06, -0.97], [1.17, 0.27, 1.01], [-0.3, 0.01, -0.71], [-0.18, 0.34, -0.99], [-0.77, -0.49, -0.72], [-0.83, 2.15, 0.45], [-0.86, -0.43, -0.49], [0.36, -0.14, 0.18], [0.14, -0.4, 0.19], [0.57, 0.61, 0.16], [-0.65, -1.24, -0.47], [-2.25, 0.04, -0.7]],
 "work": [[0.38], [0.04], [0.06], [0.1], [0.0], [0.04], [0.09], [0.17], [0.06], [0.17], [0.06], [0.08], [0.07], [-0.01], [0.05], [0.1], [0.0], [0.0], [0.01], [0.03], [0.03], [0.01], [0.01], [0.02], [0.05], [0.01]]}

Sum of the work: 1.64 eV. Energy above the relaxed shape: 1.58 eV

**C1CC1[C@H]1COOO1**

{"atoms": ["C", "C", "C", "C", "C", "O", "O", "O", "H", "H", "H", "H", "H", "H", "H", "H"],
 "positions": [[-0.73, -1.76, -0.05], [-0.13, -1.4, -1.44], [0.39, -0.65, -0.26], [-0.03, 0.79, -0.13], [0.13, 1.28, 1.3], [1.02, 2.44, 1.16], [0.69, 2.65, -0.1], [0.78, 1.53, -0.77], [-1.68, -1.45, 0.21], [-0.33, -2.66, 0.38], [-0.79, -0.93, -2.09], [0.54, -2.23, -1.82], [1.36, -0.9, 0.11], [-1.02, 0.86, -0.44], [-0.77, 1.66, 1.72], [0.53, 0.58, 2.06]],
 "displacements": [[-0.07, 0.0, -0.01], [-0.02, 0.06, -0.04], [0.02, 0.03, -0.04], [0.03, 0.05, -0.06], [0.02, -0.05, -0.05], [0.0, 0.04, -0.03], [-0.05, -0.16, 0.06], [-0.03, -0.03, 0.08], [0.0, 0.0, 0.04], [0.03, 0.01, -0.07], [-0.04, 0.02, 0.01], [-0.03, -0.05, 0.02], [-0.01, -0.01, -0.03], [0.07, -0.01, -0.03], [0.08, -0.03, -0.02], [-0.03, -0.05, 0.01]],
 "forces": [[3.72, 0.98, -1.49], [1.29, -2.76, 1.62], [-2.1, -0.64, -0.06], [-2.19, -6.35, 3.87], [0.37, -0.15, 3.25], [0.44, -3.25, 3.09], [-0.71, 8.49, -3.59], [5.0, 0.33, -5.02], [-1.72, 0.56, 0.38], [-0.25, -0.19, 0.17], [-0.65, 0.71, -1.16], [-1.07, 1.39, 0.13], [0.55, -0.07, 0.15], [-1.92, 0.38, -0.52], [-0.87, 0.18, 0.06], [0.11, 0.38, -0.88]],
 "work": [[0.12], [0.13], [0.03], [0.31], [0.07], [0.11], [0.77], [0.28], [-0.01], [0.01], [-0.01], [0.02], [0.0], [0.06], [0.04], [0.02]]}

Sum of the work: 1.95 eV. Energy above the relaxed shape: 1.83 eV

**CC(=O)OC=C=CCCF**

{"atoms": ["C", "C", "O", "O", "C", "C", "C", "C", "C", "F", "H", "H", "H", "H", "H", "H", "H", "H", "H"],
 "positions": [[1.99, 3.05, -1.68], [0.6, 2.45, -1.77], [-0.3, 2.8, -2.46], [0.47, 1.54, -0.7], [-0.79, 0.98, -0.59], [-1.0, 0.03, 0.27], [-1.27, -0.86, 1.15], [-1.11, -2.36, 0.86], [-0.08, -2.97, 1.79], [-0.51, -2.9, 3.12], [2.71, 2.24, -1.71], [2.09, 3.67, -2.57], [2.15, 3.55, -0.74], [-1.54, 1.38, -1.3], [-1.6, -0.61, 2.19], [-2.07, -2.9, 1.02], [-0.74, -2.52, -0.14], [0.9, -2.46, 1.74], [0.06, -4.07, 1.54]],
 "displacements": [[0.0, 0.02, 0.02], [0.0, -0.02, -0.05], [-0.02, 0.02, 0.01], [0.02, -0.01, 0.03], [0.01, 0.01, 0.02], [0.01, -0.02, -0.02], [0.0, 0.03, -0.01], [-0.02, 0.0, -0.02], [-0.02, 0.02, -0.01], [-0.02, 0.0, 0.01], [0.0, 0.02, 0.03], [-0.03, -0.03, -0.03], [0.0, -0.02, 0.03], [0.01, 0.04, 0.0], [0.02, 0.01, 0.03], [-0.03, -0.02, -0.01], [0.04, -0.02, 0.01], [0.0, 0.02, 0.01], [-0.01, -0.02, -0.03]],
 "forces": [[-0.68, -0.57, -1.34], [0.86, 0.13, 2.44], [-0.24, -0.16, -0.63], [-0.11, 0.51, -1.24], [-0.4, 0.68, -0.97], [-0.04, 0.81, -0.37], [-0.56, -1.74, 1.69], [-0.44, 0.26, 0.96], [0.28, -1.26, 0.12], [0.13, 0.02, -0.51], [0.25, -0.21, -0.12], [0.28, 0.09, 0.53], [-0.23, 0.39, 0.16], [0.54, -0.41, 0.66], [0.32, -0.13, -1.11], [0.71, 0.44, -0.22], [-0.13, 0.03, -0.41], [-0.46, -0.15, -0.02], [-0.09, 1.25, 0.36]],
 "work": [[0.02], [0.06], [0.0], [0.02], [0.01], [0.0], [0.03], [0.01], [0.02], [0.0], [0.0], [0.01], [0.0], [0.01], [0.01], [0.01], [0.0], [0.0], [0.02]]}

Sum of the work: 0.25 eV. Energy above the relaxed shape: 0.27 eV

**O=C[C@H](/C=C/c1ccc(C(F)(F)F)cc1)C1CC1**

{"atoms": ["O", "C", "C", "C", "C", "C", "C", "C", "C", "C", "F", "F", "F", "C", "C", "C", "C", "C", "H", "H", "H", "H", "H", "H", "H", "H", "H", "H", "H", "H", "H"],
 "positions": [[-0.98, -1.77, 3.5], [0.27, -1.78, 3.46], [0.99, -0.92, 2.38], [0.06, -0.26, 1.41], [0.27, -0.18, 0.09], [-0.63, 0.47, -0.87], [-0.13, 0.86, -2.11], [-0.94, 1.5, -3.05], [-2.27, 1.74, -2.75], [-3.16, 2.45, -3.72], [-2.64, 2.49, -4.95], [-3.39, 3.72, -3.34], [-4.36, 1.86, -3.82], [-2.79, 1.34, -1.52], [-1.98, 0.71, -0.59], [2.06, -1.78, 1.76], [3.32, -2.03, 2.54], [3.35, -1.15, 1.32], [0.86, -2.31, 4.1], [1.49, -0.14, 2.97], [-0.84, 0.17, 1.84], [1.19, -0.59, -0.32], [0.91, 0.67, -2.35], [-0.54, 1.8, -4.01], [-3.84, 1.51, -1.3], [-2.4, 0.38, 0.34], [1.69, -2.6, 1.16], [3.78, -3.01, 2.47], [3.42, -1.56, 3.5], [3.46, -0.09, 1.47], [3.82, -1.54, 0.43]],
 "displacements": [[0.0, 0.0, 0.0], [0.05, -0.05, 0.05], [0.0, 0.0, 0.0], [0.0, 0.0, 0.0], [0.0, 0.0, 0.0], [0.0, 0.0, 0.0], [0.0, 0.0, 0.0], [0.0, 0.0, 0.0], [0.0, 0.0, 0.0], [0.0, 0.0, 0.0], [0.0, 0.0, 0.0], [0.0, 0.0, 0.0], [0.0, 0.0, 0.0], [0.0, 0.0, 0.0], [0.0, 0.0, 0.0], [0.0, 0.0, 0.0], [0.0, 0.0, 0.0], [0.0, 0.0, 0.0], [0.0, 0.0, 0.0], [0.0, 0.0, 0.0], [0.0, 0.0, 0.0], [0.0, 0.0, 0.0], [0.0, 0.0, 0.0], [0.0, 0.0, 0.0], [0.0, 0.0, 0.0], [0.0, 0.0, 0.0], [0.0, 0.0, 0.0], [0.0, 0.0, 0.0], [0.0, 0.0, 0.0], [0.0, 0.0, 0.0], [0.0, 0.0, 0.0]],
 "forces": [[2.96, -0.52, 0.5], [-4.99, 3.01, -3.49], [0.33, -0.67, 0.83], [-0.16, -0.21, 0.26], [0.07, -0.04, 0.04], [-0.01, 0.04, -0.02], [0.01, -0.03, 0.03], [-0.01, 0.03, -0.04], [0.0, -0.02, 0.01], [0.01, 0.03, 0.03], [0.0, 0.0, -0.01], [0.0, -0.02, -0.02], [-0.02, -0.01, 0.0], [-0.01, 0.01, -0.02], [0.02, 0.0, -0.01], [0.05, 0.1, -0.09], [-0.01, 0.0, 0.0], [0.03, 0.0, -0.03], [1.68, -1.73, 2.06], [0.04, 0.04, -0.07], [0.01, 0.01, 0.0], [-0.02, 0.0, 0.0], [0.0, 0.0, 0.0], [0.0, -0.01, 0.02], [0.0, 0.0, 0.0], [0.0, 0.0, 0.01], [0.0, -0.01, -0.01], [0.01, 0.0, -0.01], [0.01, 0.01, 0.01], [-0.01, -0.02, 0.01], [0.02, 0.0, 0.0]],
 "work": [[0.0], [0.29], [0.0], [0.0], [0.0], [0.0], [0.0], [0.0], [0.0], [0.0], [0.0], [0.0], [0.0], [0.0], [0.0], [0.0], [0.0], [0.0], [0.0], [0.0], [0.0], [0.0], [0.0], [0.0], [0.0], [0.0], [0.0], [0.0], [0.0], [0.0], [0.0]]}

Sum of the work: 0.29 eV. Energy above the relaxed shape: 0.28 eV